Computed reaction enthalpies from bond strengths (isolated molecules, 298.15 K, bond dissociation enthalpies in kcal/mol, from a machine-learned potential, ±0.5 kcal/mol)

NCC(N)C(=O)O + chloromethane (CCl) → CNC(CN)C(=O)O + hydrogen chloride (Cl): ΔH 1.2 kcal/mol
  broken: N-H in NCC(N)C(=O)O 102.6, C-Cl in chloromethane (CCl) 83.6
  formed: N-C in CNC(CN)C(=O)O 82.0, H-Cl in hydrogen chloride (Cl) 103.0